**Binding of pairs of molecules, computed (gas phase, best geometry found, against the relaxed molecules far apart, machine-learned potential, ±0.004 eV)**

pair	interaction energy (eV)	closest contact
CO/C=C/C[SiH3] with methanol, CO	-0.216	O···H 1.93 Å
phenol, Oc1ccccc1 with hydrogen peroxide, OO	-0.311	H···O 2.00 Å
hydrogen chloride, Cl with uracil, O=c1cc[nH]c(=O)[nH]1	-0.373	H···O 1.75 Å

22
CO/C=C/C[SiH3] and CO, interaction energy -0.216 eV
C -1.768 0.632 0.773
O -0.546 -0.080 0.867
C 0.376 0.175 -0.102
C 0.260 1.024 -1.125
C 1.339 1.193 -2.154
Si 0.794 0.542 -3.828
H -2.370 0.312 1.616
H -2.279 0.395 -0.162
H -1.589 1.707 0.827
H 1.267 -0.417 0.056
H -0.645 1.600 -1.259
H 2.244 0.661 -1.850
H 1.611 2.246 -2.255
H 1.800 0.845 -4.866
H 0.600 -0.919 -3.752
H -0.488 1.171 -4.209
C 0.067 -1.904 3.883
O -0.944 -2.060 2.907
H -0.200 -2.530 4.730
H 1.044 -2.224 3.513
H 0.145 -0.871 4.228
H -0.719 -1.496 2.161

17
Oc1ccccc1 and OO, interaction energy -0.311 eV
O 1.243 -0.636 -0.606
C 0.380 0.060 0.195
C -0.835 -0.478 0.605
C -1.674 0.271 1.423
C -1.307 1.550 1.827
C -0.091 2.077 1.404
C 0.756 1.338 0.590
H 0.880 -1.512 -0.792
H -1.121 -1.471 0.284
H -2.618 -0.148 1.740
H -1.961 2.128 2.463
H 0.203 3.071 1.711
H 1.705 1.734 0.258
O 1.067 -1.439 -3.309
O 0.695 -2.571 -2.478
H 1.272 -0.789 -2.618
H 1.404 -3.184 -2.697

14
Cl and O=c1cc[nH]c(=O)[nH]1, interaction energy -0.373 eV
Cl -3.627 1.128 1.189
H -2.413 1.103 1.680
O 3.114 -0.604 -0.132
C 1.920 -0.435 -0.235
C 1.103 -0.753 -1.395
C -0.217 -0.505 -1.365
N -0.831 0.044 -0.265
C -0.151 0.375 0.878
O -0.691 0.861 1.862
N 1.191 0.116 0.831
H 1.583 -1.183 -2.256
H -0.872 -0.721 -2.194
H -1.824 0.225 -0.258
H 1.714 0.351 1.660